**Computed bonds broken and formed (isolated molecules, 298.15 K, bond dissociation enthalpies in kcal/mol, from a machine-learned potential, ±0.6 kcal/mol)**

CC(=O)NCSSCC(C)(C)C + methane, C -> ethane, CC + CC(C)(C)CSSCNC=O; broken C-C in CC(=O)NCSSCC(C)(C)C 90.1, C-H in methane, C 104.7; formed C-C in ethane, CC 90.0, C-H in CC(C)(C)CSSCNC=O 93.7; ΔH 194.8 - 183.7 = 11.1 kcal/mol